Bond dissociation enthalpy by substituent (computed, gas phase, 298.15 K, ±0.6 kcal/mol)

substituent: molecule | product | bond dissociation enthalpy (kcal/mol)
dimethylamino: C#CCC#CCN(C)C | C#C[CH2] + [C]#CCN(C)C | 109.8
amino: C#CCC#CCN | C#C[CH2] + [C]#CCN | 110.0
phenyl: C#CCC#CCc1ccccc1 | C#C[CH2] + [C]#CCc1ccccc1 | 110.2
methyl: C#CCC#CCC | C#C[CH2] + [C]#CCC | 110.3
H: C#CCC#CC | C#C[CH2] + [C]#CC | 110.3
aminomethyl: C#CCC#CCCN | C#C[CH2] + [C]#CCCN | 110.4
ethyl: C#CCC#CCCC | C#C[CH2] + [C]#CCCC | 110.4
methoxy: C#CCC#CCOC | C#C[CH2] + [C]#CCOC | 110.4
isopropyl: C#CCC#CCC(C)C | C#C[CH2] + [C]#CCC(C)C | 110.4
cyclopropyl: C#CCC#CCC1CC1 | C#C[CH2] + [C]#CCC1CC1 | 110.5
hydroxymethyl: C#CCC#CCCO | C#C[CH2] + [C]#CCCO | 110.5
tert-butyl: C#CCC#CCC(C)(C)C | C#C[CH2] + [C]#CCC(C)(C)C | 110.6
methylthio: C#CCC#CCSC | C#C[CH2] + [C]#CCSC | 110.7
hydroxy: C#CCC#CCO | C#C[CH2] + [C]#CCO | 110.8
vinyl: C#CCC#CCC=C | C#C[CH2] + [C]#CCC=C | 110.8
mercapto: C#CCC#CCS | C#C[CH2] + [C]#CCS | 110.8
benzyl: C#CCC#CCCc1ccccc1 | C#C[CH2] + [C]#CCCc1ccccc1 | 110.9
ethynyl: C#CCC#CCC#C | C#C[CH2] + [C]#CCC#C | 111.0
formyl: C#CCC#CCC=O | C#C[CH2] + [C]#CCC=O | 111.1
acetoxy: C#CCC#CCOC(C)=O | C#C[CH2] + [C]#CCOC(C)=O | 111.2
acetamido: C#CCC#CCNC(C)=O | C#C[CH2] + [C]#CCNC(C)=O | 111.3
methoxycarbonyl: C#CCC#CCC(=O)OC | C#C[CH2] + [C]#CCC(=O)OC | 111.3
acetyl: C#CCC#CCC(C)=O | C#C[CH2] + [C]#CCC(C)=O | 111.3
fluoro: C#CCC#CCF | C#C[CH2] + [C]#CCF | 111.3
carboxy: C#CCC#CCC(=O)O | C#C[CH2] + [C]#CCC(=O)O | 111.4
chloro: C#CCC#CCCl | C#C[CH2] + [C]#CCCl | 111.5
carbamoyl: C#CCC#CCC(N)=O | C#C[CH2] + [C]#CCC(N)=O | 111.6
bromo: C#CCC#CCBr | C#C[CH2] + [C]#CCBr | 111.6
trifluoromethyl: C#CCC#CCC(F)(F)F | C#C[CH2] + [C]#CCC(F)(F)F | 111.7
cyano: C#CCC#CCC#N | C#C[CH2] + [C]#CCC#N | 111.9
methylsulfonyl: C#CCC#CCS(C)(=O)=O | C#C[CH2] + [C]#CCS(C)(=O)=O | 112.3
nitro: C#CCC#CC[N+](=O)[O-] | C#C[CH2] + [C]#CC[N+](=O)[O-] | 112.4